# Computed geometry (gas phase, Å, at the energy minimum)

25
C8H13NO3
H -3.2534 0.1928 -0.2432
N -1.3609 -1.4383 2.9458
C -1.3373 0.9460 0.2878
H 1.0971 0.6981 0.2906
O -0.7676 2.0122 0.3267
H 0.6033 2.4465 -1.0594
H 1.6201 -2.2323 2.4929
C 1.0416 -0.1936 -1.6623
H -3.2723 1.6848 0.7366
C 0.5431 1.0486 -2.3868
C 0.7054 -0.2024 -0.1836
C -0.2793 -1.4126 2.5384
H 2.2886 -1.5378 0.2869
C 1.1006 -1.3841 2.0484
H -0.5503 1.0840 -2.3638
H 0.7203 -2.3194 0.1337
H 2.1275 -0.2442 -1.7621
O -0.7290 -0.2136 -0.0124
H 1.5737 -0.4797 2.4334
O 1.0970 2.2363 -1.8607
H 0.8426 0.9963 -3.4321
H -2.8702 0.1072 1.4711
H 0.6173 -1.0859 -2.1301
C 1.2291 -1.4374 0.5238
C -2.7870 0.7285 0.5803
SMILES: CC(=O)O[C@H](CCO)CCC#N